## Deprotonation enthalpies (computed, gas phase, 298.15 K, ±0.5 kcal/mol)

### CC1CCC(=O)C(Br)C1

| ion formed | atom | deprotonation enthalpy (kcal/mol) |
| --- | --- | --- |
| CC1CCC(=O)[C-](Br)C1 | C | 357.3 |
| CC1C[CH-]C(=O)C(Br)C1 | C | 359.0 |

### Nc1nc([N+](=O)[O-])cs1

| ion formed | atom | deprotonation enthalpy (kcal/mol) |
| --- | --- | --- |
| [NH-]c1nc([N+](=O)[O-])cs1 | N | 337.9 |

### CC(=O)OC(=O)CC(F)F

| ion formed | atom | deprotonation enthalpy (kcal/mol) |
| --- | --- | --- |
| CC(=O)OC(=O)[CH-]C(F)F | C | 337.6 |
| [CH2-]C(=O)OC(=O)CC(F)F | C | 346.6 |